**Enthalpies of isomers (calculated, isolated molecules, 298.15 K)**

C5H7FN2O (±0.19 kcal/mol)

isomer	ΔH relative to the lowest isomer listed (kcal/mol)
C=C[C@H]1[C@@H](F)N1/C=N\O	0.0
C=C[C@H]1[C@H](F)N1/C=N\O	0.3
C=C[C@H]1[C@@H](F)N1/C=N/O	0.4
C=C[C@H]1[C@H](F)N1/C=N/O	1.2

C6H6BrF3O3S (±0.2 kcal/mol)

isomer	ΔH relative to the lowest isomer listed (kcal/mol)
CO[C@]12OC[C@H](Br)[C@@]1(OC(F)(F)F)S2	0.0
CO[C@]12OC[C@@H](Br)[C@@]1(OC(F)(F)F)S2	0.9

C13H27N3 (±0.7 kcal/mol)

isomer	ΔH relative to the lowest isomer listed (kcal/mol)
CN(CCN)[C@H]1CCC[C@H]2CCCC[C@@H]2N1	0.0
CC(C)[C@]12CCCCC[C@@H]1[C@@H](NN)NCC2	17.1

C11H18OS (±0.2 kcal/mol)

isomer	ΔH relative to the lowest isomer listed (kcal/mol)
C1CC[C@H]2CCS[C@]23OCC[C@@H]3C1	0.0
C1CC[C@@H]2CCO[C@]23SCC[C@@H]3C1	1.6
C1CC[C@@H]2CCO[C@@]23SCC[C@@H]3C1	1.9
C1CC[C@H]2CCS[C@@]23OCC[C@@H]3C1	13.5